Conformers of CC(=O)Cn1ccc(=O)cc1 (calculated, isolated molecules, atoms numbered as in the SMILES, hydrogens last, ±0.004 eV)

conformer: shape, relative energy (eV)
1: C1-C2-C4-N5 -21°; C2-C4-N5-C6 -79°, 0.000
2: C1-C2-C4-N5 30°; C2-C4-N5-C6 76°, 0.001
3: C1-C2-C4-N5 175°; C2-C4-N5-C6 78°, 0.028